Torsional profiles of CC(=O)/N=C/Br, calculated (isolated molecules, the rest relaxed at each angle, atoms numbered as in the SMILES, hydrogens last, from a machine-learned potential, ±0.1 kcal/mol):

C1-C2-N4-C5 angle (degrees): relative energy (kcal/mol)
-150: 0.3
-120: 0.1
-90: 1.0
-60: 2.5
-30: 4.6
0: 5.5
30: 4.6
60: 2.5
90: 1.0
120: 0.1
150: 0.3
180: 1.1